**Calculated conformers of C=C[C@@H](CO)OC(=O)CC1CC1 (gas phase, atoms numbered as in the SMILES, hydrogens last, ±0.1 kcal/mol)**

conformer	shape	ΔE (kcal/mol)
1	C1-C2-C3-C4 110°; C2-C3-C4-O5 171°; C3-C4-O5-H19 35°; C2-C3-O6-C7 150°; C3-O6-C7-O8 2°; hydrogen bond O5-H···O8 2.13 Å	0.00
2	C1-C2-C3-C4 112°; C2-C3-C4-O5 172°; C3-C4-O5-H19 37°; C2-C3-O6-C7 150°; C3-O6-C7-O8 -1°; hydrogen bond O5-H···O8 2.17 Å	0.09
3	C1-C2-C3-C4 121°; C2-C3-C4-O5 60°; C3-C4-O5-H19 62°; C2-C3-O6-C7 157°; C3-O6-C7-O8 -6°	0.22
4	C1-C2-C3-C4 102°; C2-C3-C4-O5 -65°; C3-C4-O5-H19 57°; C2-C3-O6-C7 154°; C3-O6-C7-O8 1°	0.94
5	C1-C2-C3-C4 116°; C2-C3-C4-O5 -149°; C3-C4-O5-H19 -46°; C2-C3-O6-C7 166°; C3-O6-C7-O8 5°; hydrogen bond O5-H···O8 1.90 Å	1.48